# Electron affinities of radicals (calculated, gas phase, 298.15 K, ±0.5 kcal/mol)

| radical | anion | electron affinity (kcal/mol) |
| --- | --- | --- |
| CSC1CCCC(C[NH])N1 | CSC1CCCC(C[NH-])N1 | 29.7 |
| [CH2]C(=O)OC(C)(C)CN(C)C | [CH2-]C(=O)OC(C)(C)CN(C)C | 42.9 |